Isomers, computed (gas phase, 298.15 K, from a machine-learned potential, ±0.4 kcal/mol)

C8H11FO

| isomer | enthalpy above the lowest of these (kcal/mol) |
| --- | --- |
| CO[C@@H]1C=C[C@@H](CF)C=C1 | 10.7 |
| COC[C@@H]1C=C[C@@H](F)C=C1 | 9.6 |
| OC[C@@H]1C=C[C@H](CF)C=C1 | 0.6 |
| OCC[C@@H]1C=C[C@H](F)C=C1 | 0.0 |

C20H35N3O

| isomer | enthalpy above the lowest of these (kcal/mol) |
| --- | --- |
| CN[C@H](Cc1ccco1)C[C@]12CCNCC[C@H]1NC[C@@H](C(C)C)C2 | 6.1 |
| CN[C@H](Cc1ccco1)C[C@]12CCNCC[C@@H]1NC[C@H](C(C)C)C2 | 5.9 |
| CN[C@H](Cc1ccco1)C[C@]12CCNCC[C@H]1NC[C@H](C(C)C)C2 | 3.4 |
| CN[C@H](Cc1ccco1)C[C@@]12CCNCC[C@H]1NC[C@H](C(C)C)C2 | 0.0 |